Calculated vibrations (gas phase, harmonic):

NC(=O)N1C[C@H]2O[C@H](COc3cccc4c3CCCCCC4)N[C@@H]21, C18H25N3O3:

Vibrational wavenumbers, cm⁻¹: 11, 22, 45, 51, 74, 82, 94, 110, 121, 149, 179, 210, 217, 246, 270, 285, 306, 322, 362, 367, 378, 398, 402, 419, 436, 450, 481, 486, 494, 510, 524, 529, 575, 617, 640, 652, 671, 682, 696, 740, 745, 762, 777, 790, 806, 820, 835, 854, 865, 890, 897, 902, 920, 925, 976, 990, 993, 1019, 1024, 1044, 1058, 1063, 1064, 1074, 1093, 1109, 1119, 1119, 1127, 1133, 1150, 1157, 1182, 1188, 1195, 1202, 1215, 1225, 1230, 1237, 1262, 1268, 1270, 1279, 1296, 1304, 1312, 1330, 1343, 1352, 1359, 1366, 1372, 1376, 1386, 1398, 1398, 1407, 1410, 1440, 1442, 1484, 1486, 1487, 1489, 1492, 1496, 1500, 1504, 1512, 1516, 1518, 1631, 1634, 1648, 1782, 3004, 3016, 3019, 3023, 3028, 3031, 3039, 3046, 3060, 3065, 3067, 3073, 3078, 3080, 3084, 3087, 3112, 3115, 3172, 3177, 3193, 3208, 3460, 3595, 3724
Zero-point energy: 11.480 eV
Entropy at 298.15 K (vibrations below 60 cm^-1 counted as 60): 627.9 J/(mol K)
Rotational constants (GHz): 0.568, 0.104, 0.099

NC(=O)N1CC[C@H](/C=C\c2cc(N)nc3ncsc23)NC1, C13H16N6OS:

Vibrational wavenumbers, cm⁻¹: 16, 34, 48, 72, 84, 95, 113, 129, 168, 171, 222, 281, 313, 326, 344, 357, 371, 402, 416, 427, 440, 464, 474, 506, 513, 534, 546, 552, 576, 604, 623, 640, 657, 679, 708, 720, 740, 747, 767, 780, 792, 801, 851, 859, 868, 881, 907, 947, 994, 1000, 1011, 1025, 1042, 1070, 1074, 1110, 1115, 1133, 1153, 1167, 1212, 1230, 1257, 1270, 1282, 1286, 1314, 1318, 1338, 1368, 1371, 1373, 1396, 1416, 1428, 1450, 1462, 1481, 1486, 1496, 1500, 1509, 1511, 1594, 1624, 1633, 1652, 1696, 1757, 3036, 3050, 3072, 3079, 3091, 3141, 3150, 3155, 3167, 3204, 3222, 3522, 3578, 3581, 3691, 3700
Zero-point energy: 8.097 eV
Entropy at 298.15 K (vibrations below 60 cm^-1 counted as 60): 577.0 J/(mol K)
Rotational constants (GHz): 0.649, 0.126, 0.112

NC(=O)N1CC[C@H]2CC[C@H]([N+](=O)[O-])[C@]21NC[C@H]1CCCCS1, C14H24N4O3S:

Vibrational wavenumbers, cm⁻¹: 22, 25, 40, 58, 67, 82, 91, 107, 138, 154, 160, 175, 217, 231, 242, 257, 267, 292, 322, 356, 360, 377, 392, 411, 420, 445, 462, 518, 534, 549, 579, 608, 635, 656, 662, 687, 703, 729, 762, 779, 783, 800, 826, 846, 851, 877, 900, 922, 927, 933, 969, 979, 987, 995, 1003, 1025, 1037, 1042, 1056, 1092, 1097, 1107, 1116, 1123, 1135, 1146, 1157, 1165, 1178, 1201, 1215, 1222, 1228, 1236, 1250, 1255, 1262, 1284, 1298, 1308, 1314, 1319, 1328, 1338, 1345, 1349, 1361, 1374, 1379, 1382, 1388, 1393, 1403, 1405, 1454, 1484, 1490, 1496, 1497, 1501, 1507, 1510, 1511, 1517, 1542, 1608, 1625, 1752, 2981, 3016, 3035, 3038, 3041, 3046, 3048, 3052, 3064, 3073, 3074, 3074, 3084, 3087, 3098, 3110, 3112, 3113, 3124, 3129, 3159, 3510, 3532, 3692
Zero-point energy: 10.741 eV
Entropy at 298.15 K (vibrations below 60 cm^-1 counted as 60): 625.7 J/(mol K)
Rotational constants (GHz): 0.387, 0.172, 0.161